**Calculated enthalpies of isomers (gas phase, 298.15 K)**

C9H15FO (±0.009 eV)

isomer	relative enthalpy (eV)
CC(C)[C@H]1CCC(=O)[C@H](F)C1	0.000
CC(C)[C@H]1CCC(=O)[C@@H](F)C1	0.011

C10H13NO3 (±0.01 eV)

isomer	relative enthalpy (eV)
CC(=O)N/C=C/C=C/C=C\CC(=O)O	0.050
CC(=O)N/C=C/C=C/C=C/CC(=O)O	0.000
CC(=O)N/C=C/C=C\C=C\CC(=O)O	0.051
CC(=O)N/C=C/C=C\C=C/CC(=O)O	0.094

C8H16N2O2S2 (±0.03 eV)

isomer	relative enthalpy (eV)
O=S(=O)(N[C@H]1CCCS1)[C@H]1CCCN1	0.000
OCCN1CN[C@H]2CC[C@@H](O)S[C@]21S	0.352